Calculated positions (Å), a molecule relaxed and distorted. Atoms in the order of the SMILES, hydrogens last

# CN(CCCO)C(=O)CS

8854 meV higher:
atom x y z
C1 -0.221 1.215 -1.358
N2 -0.242 0.771 -0.285
C3 0.823 0.961 0.713
C4 2.013 0.192 0.413
C5 1.906 -1.268 0.728
O6 1.520 -1.528 1.950
C7 -1.283 -0.389 0.274
O8 -1.067 -0.906 1.318
C9 -2.312 -0.546 -0.584
S10 -3.411 0.928 -0.419
H11 -0.968 0.778 -2.015
H12 -0.502 2.189 -1.210
H13 0.719 1.078 -1.875
H14 0.539 0.685 1.689
H15 1.017 1.855 0.466
H16 2.998 0.464 1.023
H17 2.372 0.285 -0.597
H18 1.185 -1.897 -0.038
H19 2.890 -2.168 0.523
H20 0.531 -1.461 2.292
H21 -3.082 -1.335 -0.179
H22 -2.140 -0.948 -1.488
H23 -2.958 1.677 -1.052

Relaxed:
atom x y z
C1 -0.329 1.183 -1.466
N2 -0.257 0.522 -0.181
C3 0.887 0.878 0.653
C4 2.121 0.030 0.377
C5 1.916 -1.444 0.696
O6 1.560 -1.654 2.044
C7 -1.197 -0.312 0.322
O8 -1.074 -0.854 1.417
C9 -2.449 -0.569 -0.492
S10 -3.655 0.782 -0.375
H11 -1.072 0.724 -2.109
H12 -0.568 2.242 -1.347
H13 0.636 1.104 -1.966
H14 0.588 0.771 1.693
H15 1.105 1.932 0.471
H16 2.938 0.413 0.990
H17 2.424 0.133 -0.670
H18 1.162 -1.871 0.026
H19 2.846 -1.983 0.524
H20 0.617 -1.448 2.111
H21 -2.938 -1.422 -0.030
H22 -2.248 -0.809 -1.532
H23 -3.012 1.656 -1.155